Conformers of CC(=O)OC[C@@H](C)CN(C)C (calculated, gas phase, atoms numbered as in the SMILES, hydrogens last, ±0.1 kcal/mol):

conformer  shape                                                                                        relative energy (kcal/mol)
1          C1-C2-O4-C5 180°; C2-O4-C5-C6 81°; O4-C5-C6-C7 60°; C5-C6-C8-N9 51°; C6-C8-N9-C10 63°        0.00
2          C1-C2-O4-C5 -180°; C2-O4-C5-C6 -179°; O4-C5-C6-C7 -62°; C5-C6-C8-N9 52°; C6-C8-N9-C10 -170°  0.84
3          C1-C2-O4-C5 178°; C2-O4-C5-C6 -83°; O4-C5-C6-C7 174°; C5-C6-C8-N9 177°; C6-C8-N9-C10 167°    1.14
4          C1-C2-O4-C5 179°; C2-O4-C5-C6 -81°; O4-C5-C6-C7 177°; C5-C6-C8-N9 179°; C6-C8-N9-C10 170°    1.14
5          C1-C2-O4-C5 180°; C2-O4-C5-C6 179°; O4-C5-C6-C7 174°; C5-C6-C8-N9 -177°; C6-C8-N9-C10 170°   1.31